**Bond dissociation enthalpies of C=C([SiH3])C1CC1 (calculated, gas phase, 298.15 K, ±0.018 eV)**

{"bond": "Si-H", "radicals_formed": "C=C([SiH2])C1CC1 + hydrogen atom ([H])", "bond_dissociation_enthalpy_ev": 3.926}
{"bond": "C-Si", "radicals_formed": "C=[C]C1CC1 + [SiH3]", "bond_dissociation_enthalpy_ev": 3.997}
{"bond": "C-H", "radicals_formed": "C=C([SiH3])[C]1CC1 + hydrogen atom ([H])", "bond_dissociation_enthalpy_ev": 4.120}
{"bond": "C-C", "radicals_formed": "C=[C][SiH3] + [CH]1CC1", "bond_dissociation_enthalpy_ev": 4.406}
{"bond": "C-H", "radicals_formed": "[CH]=C([SiH3])C1CC1 + hydrogen atom ([H])", "bond_dissociation_enthalpy_ev": 4.688}
{"bond": "C-H", "radicals_formed": "C=C([SiH3])C1[CH]C1 + hydrogen atom ([H])", "bond_dissociation_enthalpy_ev": 4.710}